## Geometry (computed, isolated molecules, Å, at the energy minimum)

### C#C[C@@H]1CCC[C@H]2[C@@H]1C[C@@H]2F, C10H13F

Rotational constants (GHz): 1.561, 0.941, 0.649

24
C#C[C@@H]1CCC[C@H]2[C@@H]1C[C@@H]2F
C -2.215 -0.565 0.198
H 1.137 1.970 2.045
H -1.856 1.515 -0.513
F -3.202 -0.659 -0.775
C 1.828 -1.041 -1.393
H 2.624 0.794 0.462
C 1.081 0.101 -0.863
H -1.326 1.917 1.759
C 0.722 1.627 1.098
H 0.739 2.481 0.413
H -2.696 -0.711 1.164
H -0.432 -1.728 0.686
C 1.577 0.500 0.531
H -1.222 -2.305 -0.798
C -0.419 -0.184 -0.891
C 2.426 -2.004 -1.805
H 1.261 0.955 -1.524
H 2.959 -2.843 -2.177
H 1.533 -0.365 1.197
C -1.008 -1.431 -0.190
H -0.768 -0.167 -1.922
C -1.355 0.690 -0.009
H -0.682 0.309 2.007
C -0.708 1.144 1.299

### C#C[C@@H]1CCC[C@@H]2[C@H](C1)[C@@H](CN1CCCC1)CC[C@@H]2OCC, C20H33NO

Rotational constants (GHz): 0.505, 0.173, 0.143

55
C#C[C@@H]1CCC[C@@H]2[C@H](C1)[C@@H](CN1CCCC1)CC[C@@H]2OCC
C -1.062 2.261 -0.217
H -0.975 3.243 0.281
C 0.599 -3.867 4.674
H 0.704 1.228 0.355
H 1.678 -3.858 4.535
H 0.687 4.010 -1.210
H 1.743 -0.432 0.544
H 1.534 2.452 -1.233
H -1.531 1.590 2.376
H -0.041 2.514 2.304
C -0.356 1.198 0.623
H -2.334 2.493 -2.669
C -0.469 1.529 2.111
H 1.389 2.293 -3.617
H -1.684 -1.526 -1.125
H -1.635 0.162 -1.595
C 0.788 -2.287 -1.571
H 1.485 4.046 -3.465
C 0.218 0.488 2.987
H -1.167 -3.118 3.682
C -0.078 -3.116 3.553
C -0.911 -0.218 0.386
C -0.075 -0.777 -3.304
C -1.422 3.060 -2.484
H 1.396 -2.609 -2.417
C -0.139 -1.265 1.211
C 0.892 3.170 -3.208
H -1.931 -0.196 0.795
C -0.296 -0.910 2.697
H -1.707 4.037 -2.059
O 0.400 -1.786 3.567
H 1.898 -1.714 1.709
C -0.336 -0.712 -4.481
H -0.772 4.201 -4.223
H 2.685 -2.309 -0.551
H 0.260 -4.902 4.696
N -0.550 2.334 -1.572
H 1.511 -3.420 0.101
H -0.059 -2.976 -1.533
H 1.296 0.502 2.811
C -1.077 -0.616 -1.080
C 0.728 3.020 -1.697
H -0.747 2.454 -4.449
H -1.369 -0.956 2.940
C 1.338 -1.405 0.824
H 0.372 -3.404 5.633
H -0.630 -2.231 1.043
C -0.560 3.252 -3.735
C 0.215 -0.889 -1.872
H -2.131 2.030 -0.266
H 0.954 -0.120 -1.633
C 1.629 -2.407 -0.291
H -0.561 -0.654 -5.516
H 0.141 -3.594 2.592
H 0.065 0.707 4.044

### C#C[C@@H]1CCC[C@@H]2[C@H](C1)[C@@H](CN1CCCC1)CC[C@H]2OCC, C20H33NO

Rotational constants (GHz): 0.441, 0.185, 0.156

55
C#C[C@@H]1CCC[C@@H]2[C@H](C1)[C@@H](CN1CCCC1)CC[C@H]2OCC
H 3.511 4.059 3.563
H -1.680 1.261 -3.949
H 2.396 1.393 -1.067
H 3.783 1.594 3.296
H 0.557 0.730 -2.890
C -0.056 0.699 -1.971
C 2.654 0.199 1.403
H 0.501 1.587 0.557
H -1.421 0.741 1.823
H -0.431 -1.004 3.496
C 2.233 0.313 -1.056
H 1.784 -1.942 2.525
C -1.644 -1.934 1.976
H -0.250 1.739 -1.691
H 0.605 -1.052 -0.932
O 2.935 1.593 1.421
H 4.374 3.686 2.063
C -0.341 -1.813 2.769
H 2.978 -1.398 0.021
H 2.542 -0.070 -2.031
C -3.324 -0.084 -3.476
H -0.226 -2.727 3.354
C 0.930 -1.570 1.952
N -1.327 0.059 -2.245
C -1.758 -1.076 0.701
H -1.797 -2.974 1.679
C -2.212 0.880 -3.060
H -3.710 0.154 -4.465
H -4.148 -0.033 -2.768
H -0.577 -1.028 -3.893
C -3.168 -1.046 0.302
C 3.031 2.145 2.718
C 1.170 -0.083 1.663
C -4.345 -1.027 0.035
C 0.301 0.509 0.544
H -2.570 1.736 -2.487
C 0.744 0.031 -0.852
C -1.202 0.355 0.822
H 2.668 4.138 2.010
H -1.218 -1.575 -0.105
H -1.747 0.980 0.118
H 0.908 -2.155 1.029
H -5.377 -1.007 -0.211
C 3.084 -0.310 0.041
C -2.655 -1.476 -3.418
H 0.904 0.447 2.584
H 4.139 -0.079 -0.107
H -2.696 -2.002 -4.371
C -1.214 -1.179 -3.004
H -2.477 -1.682 2.634
H 3.249 -0.287 2.188
H -0.769 -1.975 -2.407
H -3.140 -2.095 -2.667
C 3.421 3.597 2.580
H 2.078 2.060 3.250

### C#C[C@@H]1CCC[C@@H]2[C@H](C1)[C@H](CN1CCCC1)CC[C@H]2OCC, C20H33NO

Rotational constants (GHz): 0.445, 0.194, 0.163

55
C#C[C@@H]1CCC[C@@H]2[C@H](C1)[C@H](CN1CCCC1)CC[C@H]2OCC
H 2.984 0.274 -1.457
O -0.790 -0.551 3.509
C 1.027 -1.912 1.717
H -2.716 -1.067 0.179
H 1.411 -1.480 2.642
N 1.259 -0.850 -1.943
C -0.322 1.786 -1.260
H 0.743 0.653 1.853
C 0.345 0.341 0.881
C -1.777 2.117 -0.883
H 0.642 0.110 -4.538
H -1.764 2.712 0.033
H 1.674 -1.169 -5.167
H 1.614 1.558 -0.353
H 0.460 2.462 0.592
C -1.137 0.041 1.163
H 1.165 4.567 -3.259
C -2.667 0.883 -0.708
H 2.249 -0.554 0.614
H -0.227 1.265 5.328
C 0.885 -1.543 -3.169
H 3.304 -1.338 -2.121
H -0.830 -0.201 6.105
H -1.824 1.263 6.088
H 0.084 -2.122 -0.827
C -1.962 -0.318 -0.081
C -1.737 0.232 4.208
H -2.213 2.756 -1.651
C -1.260 -1.031 2.255
H -2.318 -1.305 2.360
H 1.605 -2.817 1.519
H 1.796 -2.485 -0.741
H -2.642 -0.363 4.387
C -0.443 -2.268 1.926
H -0.548 -2.984 2.741
C -1.116 0.666 5.513
C 0.257 2.873 -2.052
H -1.571 0.956 1.583
H 3.547 -0.111 -4.137
H 1.378 -2.528 -3.227
H -3.531 1.159 -0.099
H -3.060 0.582 -1.682
C 1.066 -1.655 -0.756
H -0.193 -1.703 -3.205
H -2.030 1.107 3.618
C 0.575 1.565 -0.024
C 2.614 0.091 -3.615
C 1.405 -0.618 -4.268
H -0.858 -2.735 1.030
C 1.213 -0.907 0.572
H -0.287 0.889 -1.878
H -1.325 -0.779 -0.832
H 2.461 1.169 -3.603
C 2.642 -0.457 -2.187
C 0.743 3.774 -2.694

### C#C[C@@H]1CCC[C@@H]2[C@@H]1OC[C@@H]1CCN[C@@H](C)[C@H]12, C15H23NO

Rotational constants (GHz): 0.848, 0.341, 0.296

40
C#C[C@@H]1CCC[C@@H]2[C@@H]1OC[C@@H]1CCN[C@@H](C)[C@H]12
C -3.279 -1.144 -0.874
N 2.036 2.564 0.834
H -3.830 -0.795 0.003
H -2.541 -2.842 0.244
H 0.998 1.321 -2.150
H 3.647 2.194 2.085
H -0.161 1.076 1.445
H -1.338 1.671 -1.404
H 0.189 -1.069 2.681
C 0.402 0.698 0.577
H -0.467 -3.665 -3.316
O -0.164 -2.102 0.929
H 3.672 1.309 0.575
H -2.255 -0.304 -2.560
C -2.139 -2.053 -0.394
H 2.248 2.511 -1.764
H 1.526 2.987 1.600
C -1.734 0.841 -0.816
C -2.741 0.052 -1.649
H -1.736 -0.837 1.311
H 1.855 0.748 2.959
H -3.971 -1.723 -1.486
H -0.057 -0.457 -1.180
C 2.402 0.422 2.068
C 0.733 -1.442 1.801
H 0.301 2.676 -0.254
H 3.184 -0.265 2.403
C 3.021 1.638 1.388
C 1.736 1.619 -1.407
C -0.939 -3.202 -2.485
C -0.592 -0.044 -0.318
C -1.464 -2.692 -1.527
C 1.441 -0.284 1.121
C 1.071 1.924 -0.071
H 2.468 0.816 -1.331
H -3.564 0.698 -1.955
H 1.444 -2.197 2.134
H 2.008 -0.698 0.280
H -2.242 1.283 0.049
C -1.168 -1.231 0.452

### C#C[C@@H]1CCC[C@@H]2[C@@H]1OC[C@H]1CCN[C@H](C)[C@H]12, C15H23NO

Rotational constants (GHz): 0.735, 0.383, 0.325

40
C#C[C@@H]1CCC[C@@H]2[C@@H]1OC[C@H]1CCN[C@H](C)[C@H]12
C -0.118 -1.960 1.633
H -1.672 0.086 1.694
C -2.866 -0.215 -0.047
H -0.258 -1.516 2.628
H 3.154 1.516 1.687
H -2.344 3.122 -0.846
H -0.330 -0.043 -1.022
C -0.404 0.368 -0.009
C -2.091 2.062 -0.824
H 1.780 -3.135 -0.053
H 0.031 2.395 -0.625
H -1.999 1.732 -1.862
C -2.814 -0.839 -1.372
H 3.591 2.307 0.167
C -0.761 1.851 -0.108
C -3.213 1.278 -0.152
H 2.032 2.650 0.941
C -2.778 -1.316 -2.479
H -4.147 1.395 -0.701
H 3.641 -0.547 0.464
H 1.944 -1.491 1.690
C 2.607 -1.394 -1.079
H -3.375 1.661 0.858
H -0.818 2.266 0.905
C 2.136 0.729 -0.040
C 1.122 -1.374 0.976
H 3.420 -2.081 -1.306
C 2.767 1.874 0.730
C 1.477 -2.118 -0.309
H -2.751 -1.754 -3.446
H 2.229 -1.025 -2.034
C -1.540 -0.366 0.696
H 0.842 0.617 1.699
H -0.026 -3.039 1.746
H 0.584 -2.205 -0.929
H -3.632 -0.731 0.536
C 0.919 0.124 0.721
H 1.775 1.109 -1.002
O -1.280 -1.744 0.853
N 3.168 -0.244 -0.380